**Reaction enthalpies from bond strengths (computed, isolated molecules, 298.15 K, bond dissociation enthalpies in kJ/mol, ±2 kJ/mol)**

Cc1cscc1C1CC1 + ammonia (N) -> aminocyclopropane (NC1CC1) + Cc1ccsc1
Broken: C-C in Cc1cscc1C1CC1 481.3, N-H in ammonia (N) 448.6
Formed: C-N in aminocyclopropane (NC1CC1) 400.2, C-H in Cc1ccsc1 481.9
ΔH = 929.9 - 882.1 = 47.8 kJ/mol